Conformers (computed, isolated molecules, atoms numbered as in the SMILES, hydrogens last, ±0.4 kJ/mol)

CSCNc1cccc(C2CC2)c1

conformer,shape,energy above the lowest (kJ/mol)
1,C1-S2-C3-N4 -70°; S2-C3-N4-C5 -175°; C3-N4-C5-C6 162°; C8-C9-C10-C11 35°,0.00
2,C1-S2-C3-N4 59°; S2-C3-N4-C5 86°; C3-N4-C5-C6 162°; C8-C9-C10-C11 34°,0.43
3,C1-S2-C3-N4 -61°; S2-C3-N4-C5 -61°; C3-N4-C5-C6 162°; C8-C9-C10-C11 -54°,1.05
4,C1-S2-C3-N4 -61°; S2-C3-N4-C5 -62°; C3-N4-C5-C6 -19°; C8-C9-C10-C11 -61°,2.27
5,C1-S2-C3-N4 -70°; S2-C3-N4-C5 -174°; C3-N4-C5-C6 162°; C8-C9-C10-C11 -55°,3.90

C=CCCNC(=O)[C@H](N)C(F)F

conformer,shape,energy above the lowest (kJ/mol)
1,C1-C2-C3-C4 107°; C2-C3-C4-N5 -61°; C3-C4-N5-C6 -77°; C4-N5-C6-O7 -9°; N5-C6-C8-N9 -16°; hydrogen bond N5-H···N9 2.16 Å,0.00
2,C1-C2-C3-C4 -111°; C2-C3-C4-N5 64°; C3-C4-N5-C6 80°; C4-N5-C6-O7 6°; N5-C6-C8-N9 -12°,1.80
3,C1-C2-C3-C4 9°; C2-C3-C4-N5 67°; C3-C4-N5-C6 -123°; C4-N5-C6-O7 -3°; N5-C6-C8-N9 -16°; hydrogen bond N5-H···N9 2.15 Å,4.12
4,C1-C2-C3-C4 -116°; C2-C3-C4-N5 -180°; C3-C4-N5-C6 -82°; C4-N5-C6-O7 -1°; N5-C6-C8-N9 -15°,4.55
5,C1-C2-C3-C4 -3°; C2-C3-C4-N5 -179°; C3-C4-N5-C6 -161°; C4-N5-C6-O7 3°; N5-C6-C8-N9 -12°,8.92

C=C(/C=C/c1ccc(F)cc1)c1ccccc1

conformer,shape,energy above the lowest (kJ/mol)
1,C1-C2-C3-C4 -172°; C3-C4-C5-C6 -8°; C1-C2-C12-C13 -124°,0.00
2,C1-C2-C3-C4 37°; C3-C4-C5-C6 -169°; C1-C2-C12-C13 -147°,6.20
3,C1-C2-C3-C4 -40°; C3-C4-C5-C6 164°; C1-C2-C12-C13 148°,6.28
4,C1-C2-C3-C4 -4°; C3-C4-C5-C6 -13°; C1-C2-C12-C13 -137°,12.84